**Reaction thermochemistry (computed, isolated molecules, 298.15 K, ±0.6 kcal/mol)**

| reaction | heat of reaction (kcal/mol) |
| --- | --- |
| O=C(O)c1coc(O)n1 + methane, C -> Cc1coc(O)n1 + formic acid, O=CO | 5.7 |
| O=C(O)c1coc(O)n1 + methylamine, CN -> CNC(=O)c1coc(O)n1 + water, O | -10.8 |